## Calculated reaction energies (isolated molecules, 298.15 K, ±0.6 kcal/mol)

| reaction | ΔH (kcal/mol) |
| --- | --- |
| O=C(OCCl)C(O)S + water (O) = O=C(OCO)C(O)S + hydrogen chloride (Cl) | -3.1 |
| O=C(OCCl)C(O)[N+](=O)[O-] = O=C(OCCl)C(=O)[N+](=O)[O-] + hydrogen ([H][H]) | 29.6 |